## Conformers, calculated (gas phase, atoms numbered as in the SMILES, hydrogens last, machine-learned potential, ±0.4 kJ/mol)

### O=C(/C=C(/O)c1ccc(Cl)cc1)CCCO

conformer	shape	ΔE (kJ/mol)
1	O1-C2-C3-C4 22°; C3-C4-O5-H18 -168°; C3-C4-C6-C7 -132°; O1-C2-C13-C14 -14°; C2-C13-C14-C15 -78°; hydrogen bond O16-H···O1 2.08 Å	0.0
2	O1-C2-C3-C4 148°; C3-C4-O5-H18 163°; C3-C4-C6-C7 136°; O1-C2-C13-C14 -25°; C2-C13-C14-C15 -76°; hydrogen bond O16-H···O1 2.22 Å	3.0
3	O1-C2-C3-C4 -9°; C3-C4-O5-H18 -172°; C3-C4-C6-C7 -129°; O1-C2-C13-C14 87°; C2-C13-C14-C15 -50°; hydrogen bond O16-H···O1 2.09 Å	3.1
4	O1-C2-C3-C4 -173°; C3-C4-O5-H18 -173°; C3-C4-C6-C7 -109°; O1-C2-C13-C14 -7°; C2-C13-C14-C15 87°; hydrogen bond O16-H···O1 2.00 Å	9.7

### O=C(/C=C(\O)c1ccc(Cl)cc1)CCCO

conformer	shape	ΔE (kJ/mol)
1	O1-C2-C3-C4 0°; C3-C4-O5-H18 0°; C3-C4-C6-C7 -161°; O1-C2-C13-C14 -82°; C2-C13-C14-C15 52°; hydrogen bond O5-H···O1 1.62 Å; hydrogen bond O16-H···O1 2.11 Å	0.0
2	O1-C2-C3-C4 0°; C3-C4-O5-H18 0°; C3-C4-C6-C7 -16°; O1-C2-C13-C14 -15°; C2-C13-C14-C15 -69°; hydrogen bond O5-H···O1 1.63 Å	4.2
3	O1-C2-C3-C4 1°; C3-C4-O5-H18 0°; C3-C4-C6-C7 -13°; O1-C2-C13-C14 29°; C2-C13-C14-C15 68°; hydrogen bond O5-H···O1 1.61 Å	4.7
4	O1-C2-C3-C4 0°; C3-C4-O5-H18 0°; C3-C4-C6-C7 163°; O1-C2-C13-C14 -12°; C2-C13-C14-C15 177°; hydrogen bond O5-H···O1 1.63 Å	6.4
5	O1-C2-C3-C4 -1°; C3-C4-O5-H18 0°; C3-C4-C6-C7 -164°; O1-C2-C13-C14 4°; C2-C13-C14-C15 -175°; hydrogen bond O5-H···O1 1.62 Å	6.9

### N/C=C/[C@H]1C[C@H]1Br

conformer	shape	ΔE (kJ/mol)
1	H8-N1-C2-C3 147°; C2-C3-C4-C5 147°	0.0
2	H8-N1-C2-C3 148°; C2-C3-C4-C5 33°	0.4

### N/C=C/[C@H]1C[C@@H]1Br

conformer	shape	ΔE (kJ/mol)
1	H8-N1-C2-C3 -149°; C2-C3-C4-C5 24°	0.0
2	H8-N1-C2-C3 17°; C2-C3-C4-C5 28°	0.3
3	H8-N1-C2-C3 19°; C2-C3-C4-C5 -103°	2.4

### N/C=C\[C@H]1C[C@H]1Br

conformer	shape	ΔE (kJ/mol)
1	H8-N1-C2-C3 26°; C2-C3-C4-C5 -149°	0.0
2	H8-N1-C2-C3 -21°; C2-C3-C4-C5 67°	0.9
3	H8-N1-C2-C3 -151°; C2-C3-C4-C5 -166°	4.9
4	H8-N1-C2-C3 -168°; C2-C3-C4-C5 -13°	11.8

### CSCN(C=O)Cc1ccncc1

conformer	shape	ΔE (kJ/mol)
1	C1-S2-C3-N4 65°; S2-C3-N4-C5 -107°; C3-N4-C5-O6 -2°; C3-N4-C7-C8 64°; N4-C7-C8-C9 -123°	0.0
2	C1-S2-C3-N4 58°; S2-C3-N4-C5 -121°; C3-N4-C5-O6 -178°; C3-N4-C7-C8 -96°; N4-C7-C8-C9 111°	2.3
3	C1-S2-C3-N4 -65°; S2-C3-N4-C5 108°; C3-N4-C5-O6 -3°; C3-N4-C7-C8 83°; N4-C7-C8-C9 -129°	7.6
4	C1-S2-C3-N4 69°; S2-C3-N4-C5 -108°; C3-N4-C5-O6 2°; C3-N4-C7-C8 -132°; N4-C7-C8-C9 56°	8.3